Geometry (calculated, gas phase, Å, at the energy minimum)

27
C7H14BNO4
H -1.624 -1.889 -0.810
H 0.954 -4.031 1.527
O -1.807 0.148 -1.143
C 1.163 0.330 0.903
B -1.279 3.039 -0.992
H -2.127 1.944 0.676
C 2.181 -0.778 1.128
N 0.145 -0.155 -0.022
H -2.490 -1.361 -2.281
H -2.016 1.796 -2.258
H 2.643 -1.053 0.181
C -1.152 1.975 0.179
C 1.471 -3.252 0.974
H -0.427 2.307 0.917
H 1.664 1.214 0.504
H 0.720 0.594 1.866
H 2.490 -3.566 0.744
H -1.048 4.891 -1.486
H 0.969 -3.059 0.025
C 1.495 -1.974 1.763
O -1.779 2.729 -2.217
C -1.638 -1.181 -1.635
H -0.706 -1.268 -2.190
O -0.894 4.317 -0.732
C -0.841 0.590 -0.288
H 2.956 -0.432 1.814
O 0.975 -1.874 2.853
SMILES: CO/C(CB(O)O)=N/CCC(C)=O